Computed effects of one substituent (gas phase, 298.15 K, ±2 kJ/mol)

Bond dissociation enthalpy

substituent: molecule; product; bond dissociation enthalpy (kJ/mol)
phenyl: NC(=O)c1ccc(-c2ccccc2)[nH]1; NC(=O)c1c[c]c(-c2ccccc2)[nH]1 + [H]; 499
isopropyl: CC(C)c1ccc(C(N)=O)[nH]1; CC(C)c1[c]cc(C(N)=O)[nH]1 + [H]; 499
benzyl: NC(=O)c1ccc(Cc2ccccc2)[nH]1; NC(=O)c1c[c]c(Cc2ccccc2)[nH]1 + [H]; 499
dimethylamino: CN(C)c1ccc(C(N)=O)[nH]1; CN(C)c1[c]cc(C(N)=O)[nH]1 + [H]; 500
mercapto: NC(=O)c1ccc(S)[nH]1; NC(=O)c1c[c]c(S)[nH]1 + [H]; 502
carboxy: NC(=O)c1ccc(C(=O)O)[nH]1; NC(=O)c1c[c]c(C(=O)O)[nH]1 + [H]; 504
methylsulfonyl: CS(=O)(=O)c1ccc(C(N)=O)[nH]1; CS(=O)(=O)c1[c]cc(C(N)=O)[nH]1 + [H]; 505
nitro: NC(=O)c1ccc([N+](=O)[O-])[nH]1; NC(=O)c1c[c]c([N+](=O)[O-])[nH]1 + [H]; 509

substituent: molecule; product; bond dissociation enthalpy (kJ/mol)
4-methylphenyl: CCCOC(=S)Cc1ccc(C)cc1; [CH2]CC + Cc1ccc(CC([O])=S)cc1; 270
H: CCCOC(C)=S; [CH2]CC + CC([O])=S; 273
isopropyl: CCCOC(=S)CC(C)C; [CH2]CC + CC(C)CC([O])=S; 274
acetamido: CCCOC(=S)CNC(C)=O; [CH2]CC + CC(=O)NCC([O])=S; 276
trifluoromethoxy: CCCOC(=S)COC(F)(F)F; [CH2]CC + [O]C(=S)COC(F)(F)F; 278
cyano: CCCOC(=S)CC#N; [CH2]CC + N#CCC([O])=S; 278
trifluoromethyl: CCCOC(=S)CC(F)(F)F; [CH2]CC + [O]C(=S)CC(F)(F)F; 281

Deprotonation enthalpy

substituent: molecule; product; deprotonation enthalpy (kJ/mol)
carbamoyl: COC(=O)CNC(=O)CC(N)=O; COC(=O)[CH-]NC(=O)CC(N)=O; 1474
dimethoxyphosphoryloxy: COC(=O)CNC(=O)COP(=O)(OC)OC; COC(=O)[CH-]NC(=O)COP(=O)(OC)OC; 1477
bromo: COC(=O)CNC(=O)CBr; COC(=O)[CH-]NC(=O)CBr; 1490
vinyl: C=CCC(=O)NCC(=O)OC; C=CCC(=O)N[CH-]C(=O)OC; 1500
phenyl: COC(=O)CNC(=O)Cc1ccccc1; COC(=O)[CH-]NC(=O)Cc1ccccc1; 1502
isopropyl: COC(=O)CNC(=O)CC(C)C; COC(=O)[CH-]NC(=O)CC(C)C; 1504
methoxy: COCC(=O)NCC(=O)OC; COCC(=O)N[CH-]C(=O)OC; 1505
H: COC(=O)CNC(C)=O; COC(=O)[CH-]NC(C)=O; 1508